**Isomers, calculated (gas phase, 298.15 K)**

C14H18BrClN6S (±0.3 kcal/mol)

isomer	ΔH relative to the lowest isomer listed (kcal/mol)
CN(C)[C@H]1[C@H](Br)c2c(ncc3ncnnc23)SC[C@]1(Cl)N(C)C	2.3
CN(C)[C@H]1[C@H](Br)c2c(ncc3ncnnc23)SC[C@@]1(Cl)N(C)C	0.6
CN(C)[C@H]1[C@@H](Br)c2c(ncc3ncnnc23)SC[C@]1(Cl)N(C)C	0.5
CN(C)[C@H]1[C@@H](Br)c2c(ncc3ncnnc23)SC[C@@]1(Cl)N(C)C	0.0

C5H10OS (±0.3 kcal/mol)

isomer	ΔH relative to the lowest isomer listed (kcal/mol)
C=CC[C@H](O)SC	9.4
CS[C@H](C)CC=O	0.0

C9H11FN2O2S (±0.7 kcal/mol)

isomer	ΔH relative to the lowest isomer listed (kcal/mol)
CC1(C(=O)Oc2snnc2F)CCCC1	29.0
COc1cc(CNC(C)=O)c(F)nc1S	0.0

C10H12O2S (±0.2 kcal/mol)

isomer	ΔH relative to the lowest isomer listed (kcal/mol)
C=C[C@H](S/C=C/C#CC)C(=O)OC	1.0
C=C[C@H](S/C=C\C#CC)C(=O)OC	0.0

C9H14O3S (±0.2 kcal/mol)

isomer	ΔH relative to the lowest isomer listed (kcal/mol)
C=C[C@H](COC)S/C=C\C(=O)OC	1.6
C=C[C@H](COC)S/C=C/C(=O)OC	0.0

C8H13NO3 (±0.2 kcal/mol)

isomer	ΔH relative to the lowest isomer listed (kcal/mol)
CC(=O)[C@H]1CCC[C@@H](C(=O)O)N1	1.5
CC(=O)[C@H]1CCC[C@H](C(=O)O)N1	0.0